**Calculated isomers (gas phase, 298.15 K, ±1 kJ/mol)**

C11H18O2:

{"isomer": "C1CO[C@@H]2[C@@H](C1)CO[C@@H]1CCC[C@H]21", "delta_h_relative_to_the_lowest_isomer_listed_kj_per_mol": 0.0}
{"isomer": "C1CO[C@@H]2[C@@H](C1)CO[C@@H]1CCC[C@@H]21", "delta_h_relative_to_the_lowest_isomer_listed_kj_per_mol": 5.1}
{"isomer": "C1CO[C@@H]2[C@H](C1)CO[C@@H]1CCC[C@@H]21", "delta_h_relative_to_the_lowest_isomer_listed_kj_per_mol": 16.2}
{"isomer": "C1CO[C@@H]2[C@@H](C1)CO[C@H]1CCC[C@H]21", "delta_h_relative_to_the_lowest_isomer_listed_kj_per_mol": 42.3}

C18H21N3O3:

{"isomer": "COC(=O)[C@@H]1CNC[C@H]1[C@@H](C=O)N[C@H]1CN1C#Cc1ccccc1", "delta_h_relative_to_the_lowest_isomer_listed_kj_per_mol": 0.0}
{"isomer": "COC(=O)[C@@H]1CNC[C@@H]1[C@@H](C=O)N[C@@H]1CN1C#Cc1ccccc1", "delta_h_relative_to_the_lowest_isomer_listed_kj_per_mol": 1.3}
{"isomer": "COC(=O)[C@@H]1CNC[C@H]1[C@@H](C=O)N[C@@H]1CN1C#Cc1ccccc1", "delta_h_relative_to_the_lowest_isomer_listed_kj_per_mol": 7.2}
{"isomer": "COC(=O)[C@@H]1CNC[C@@H]1[C@H](C=O)N[C@H]1CN1C#Cc1ccccc1", "delta_h_relative_to_the_lowest_isomer_listed_kj_per_mol": 12.5}

C6H9NO2:

{"isomer": "COC/C(O)=C/CC#N", "delta_h_relative_to_the_lowest_isomer_listed_kj_per_mol": 0.0}
{"isomer": "COC/C(O)=C\\CC#N", "delta_h_relative_to_the_lowest_isomer_listed_kj_per_mol": 12.4}